Calculated reaction enthalpies from bond strengths (isolated molecules, 298.15 K, bond dissociation enthalpies in kcal/mol, from a machine-learned potential, ±0.6 kcal/mol)

C#CCC(=O)Nc1cccc(C2CC2)c1 + methane (C) → CCC(=O)Nc1cccc(C2CC2)c1 + acetylene (C#C)
Broken: C-C in C#CCC(=O)Nc1cccc(C2CC2)c1 121.8, C-H in methane (C) 104.7
Formed: C-C in CCC(=O)Nc1cccc(C2CC2)c1 86.0, C-H in acetylene (C#C) 133.2
ΔH = 226.5 - 219.2 = 7.3 kcal/mol

C#CCC(=O)Nc1cccc(C=C)c1 + bromine (BrBr) → C=Cc1cccc(NC(=O)CBr)c1 + bromoacetylene (C#CBr)
Broken: C-C in C#CCC(=O)Nc1cccc(C=C)c1 122.1, Br-Br in bromine (BrBr) 46.0
Formed: C-Br in C=Cc1cccc(NC(=O)CBr)c1 66.1, C-Br in bromoacetylene (C#CBr) 95.3
ΔH = 168.1 - 161.4 = 6.7 kcal/mol

C#CCC(=O)Nc1cccc(CC)c1 + ammonia (N) → CCc1cccc(N)c1 + C#CCC(N)=O
Broken: C-N in C#CCC(=O)Nc1cccc(CC)c1 113.1, N-H in ammonia (N) 107.2
Formed: C-N in CCc1cccc(N)c1 103.8, N-H in C#CCC(N)=O 114.6
ΔH = 220.3 - 218.4 = 1.9 kcal/mol

C#CCC(=O)Nc1cccc(Cl)c1 + hydrogen sulfide (S) → mercaptoacetylene (C#CS) + CC(=O)Nc1cccc(Cl)c1
Broken: C-C in C#CCC(=O)Nc1cccc(Cl)c1 121.9, S-H in hydrogen sulfide (S) 90.9
Formed: C-S in mercaptoacetylene (C#CS) 107.5, C-H in CC(=O)Nc1cccc(Cl)c1 98.0
ΔH = 212.8 - 205.5 = 7.3 kcal/mol